Calculated enthalpies of isomers (isolated molecules, 298.15 K)

C15H23NO2 (±1.2 kJ/mol)

isomer: enthalpy above the lowest of these (kJ/mol)
CO/C(CC(C)(C)C)=N/Cc1ccc(OC)cc1: 0.0
CO/C(CC(C)(C)C)=N\Cc1ccc(OC)cc1: 22.0

C9H8BF3O3 (±1.1 kJ/mol)

OB(O)[C@@H]1O[C@H]1c1ccc(C(F)(F)F)cc1: 0.0
OB(O)[C@@H]1O[C@@H]1c1ccc(C(F)(F)F)cc1: 5.6

C9H8F3NO (±1 kJ/mol)

Nc1ccc(/C=C\OC(F)(F)F)cc1: 0.0
Nc1ccc(/C=C/OC(F)(F)F)cc1: 2.4

C4H4N4O (±0.8 kJ/mol)

O/N=C\c1ccnnn1: 9.2
O/N=C/c1ccnnn1: 0.0

C8H14N2O (±2 kJ/mol)

C=C[C@@H](N/C=C\C)NC(C)=O: 5.8
C=C[C@@H](N/C=C/CC)C(N)=O: 0.0

C9H18BClO4S (±1.1 kJ/mol)

CCO[C@@H]1C[C@H](Cl)[C@@](O)(SC)C[C@H]1B(O)O: 5.3
CCO[C@@H]1C[C@H](Cl)[C@@](O)(SC)C[C@@H]1B(O)O: 16.2
CCO[C@@H]1C[C@@H](Cl)[C@](O)(SC)C[C@H]1B(O)O: 1.3
CCO[C@@H]1C[C@@H](Cl)[C@](O)(SC)C[C@@H]1B(O)O: 0.0